Computed conformers (gas phase, atoms numbered as in the SMILES, hydrogens last, machine-learned potential, ±0.1 kcal/mol):

C(#C[C@@]12CCC[C@@H]1CCCCN2)[C@@]12CCCC[C@@H]1CCC2

conformer,shape,ΔE (kcal/mol)
1,C1 on C13 axial; C21 on C13 equatorial; C19 on C18 axial,0.00
2,C1 on C13 axial; C21 on C13 equatorial; C19 on C18 axial,1.37
3,differs in other angles,3.84
4,C1 on C13 axial; C21 on C13 equatorial; C19 on C18 axial,4.61
5,differs in other angles,5.18

C(#C[C@@]12CCC[C@@H]1CCCCN2)[C@]12CCCC[C@H]1CCC2

conformer,shape,ΔE (kcal/mol)
1,C1 on C13 axial; C21 on C13 equatorial; C19 on C18 axial,0.00
2,C1 on C13 equatorial; C21 on C13 axial; C19 on C18 equatorial,3.29
3,differs in other angles,4.93
4,differs in other angles,5.16
5,differs in other angles,5.89

CC(=O)N[C@@H](Cc1ccco1)OC(C)=O

conformer,shape,ΔE (kcal/mol)
1,C1-C2-N4-C5 176°; C2-N4-C5-C6 158°; N4-C5-C6-C7 64°; C5-C6-C7-C8 112°; N4-C5-O12-C13 158°,0.00
2,C1-C2-N4-C5 176°; C2-N4-C5-C6 158°; N4-C5-C6-C7 65°; C5-C6-C7-C8 113°; N4-C5-O12-C13 158°,0.06
3,C1-C2-N4-C5 -14°; C2-N4-C5-C6 164°; N4-C5-C6-C7 65°; C5-C6-C7-C8 110°; N4-C5-O12-C13 159°,1.71
4,C1-C2-N4-C5 -179°; C2-N4-C5-C6 159°; N4-C5-C6-C7 -57°; C5-C6-C7-C8 118°; N4-C5-O12-C13 153°,1.89
5,C1-C2-N4-C5 -16°; C2-N4-C5-C6 157°; N4-C5-C6-C7 170°; C5-C6-C7-C8 -114°; N4-C5-O12-C13 -64°,2.44

O=C(CCc1ccccc1)NC[N+](=O)[O-]

conformer,shape,ΔE (kcal/mol)
1,O1-C2-C3-C4 -115°; C2-C3-C4-C5 -74°; C3-C4-C5-C6 115°; O1-C2-N11-C12 11°; C2-N11-C12-N13 74°,0.00
2,O1-C2-C3-C4 53°; C2-C3-C4-C5 65°; C3-C4-C5-C6 84°; O1-C2-N11-C12 9°; C2-N11-C12-N13 82°,0.71
3,O1-C2-C3-C4 48°; C2-C3-C4-C5 66°; C3-C4-C5-C6 -95°; O1-C2-N11-C12 -8°; C2-N11-C12-N13 -83°,0.76
4,O1-C2-C3-C4 -4°; C2-C3-C4-C5 -180°; C3-C4-C5-C6 -88°; O1-C2-N11-C12 -13°; C2-N11-C12-N13 -77°,1.51
5,O1-C2-C3-C4 -57°; C2-C3-C4-C5 176°; C3-C4-C5-C6 -81°; O1-C2-N11-C12 12°; C2-N11-C12-N13 77°,1.75

FC(F)(F)O[C@@H]1CCCCN1

conformer,shape,ΔE (kcal/mol)
1,F1-C2-O5-C6 -54°; C2-O5-C6-C7 -136°; O5 on C6 equatorial,0.00
2,F1-C2-O5-C6 -177°; C2-O5-C6-C7 -138°; O5 on C6 axial,0.28
3,F1-C2-O5-C6 67°; C2-O5-C6-C7 -148°,0.46
4,F1-C2-O5-C6 177°; C2-O5-C6-C7 -102°,1.86
5,F1-C2-O5-C6 -77°; C2-O5-C6-C7 46°; O5 on C6 equatorial,2.29

ON[C@@]12CCCC[C@@H]1CCC2

conformer,shape,ΔE (kcal/mol)
1,H12-O1-N2-C3 126°; O1-N2-C3-C4 54°; N2 on C3 equatorial; C11 on C3 axial; C9 on C8 equatorial,0.00
2,H12-O1-N2-C3 124°; O1-N2-C3-C4 174°; N2 on C3 axial; C11 on C3 equatorial; C9 on C8 axial,0.33
3,H12-O1-N2-C3 -121°; O1-N2-C3-C4 70°; N2 on C3 equatorial; C11 on C3 axial; C9 on C8 equatorial,0.38
4,H12-O1-N2-C3 127°; O1-N2-C3-C4 -72°; N2 on C3 axial; C11 on C3 equatorial; C9 on C8 axial,2.53